## Conformers, calculated (isolated molecules, atoms numbered as in the SMILES, hydrogens last, machine-learned potential, ±0.4 kJ/mol)

### CO[C@@H]1CSC[C@H](SC)N(C(C)C)C1

conformer: shape | energy above the lowest (kJ/mol)
- 1: C1-O2-C3-C4 -153°; C6-C7-S8-C9 -74°; C7-N10-C11-C12 138° | 0.00
- 2: C1-O2-C3-C4 -73°; C6-C7-S8-C9 65°; C7-N10-C11-C12 140° | 0.55
- 3: C1-O2-C3-C4 -76°; C6-C7-S8-C9 -79°; C7-N10-C11-C12 -89° | 2.68
- 4: C1-O2-C3-C4 -75°; C6-C7-S8-C9 61°; C7-N10-C11-C12 -85° | 2.92
- 5: C1-O2-C3-C4 -62°; C6-C7-S8-C9 64°; C7-N10-C11-C12 -84° | 10.03

### CO[C@@H]1CSC[C@@]2(C(C)(C)C)O[C@@H]3CN(C)CC[C@H]3[C@H]12

- 1: C1-O2-C3-C4 -71°; C6-C7-C8-C9 67° | 0.00
- 2: C1-O2-C3-C4 -153°; C6-C7-C8-C9 67° | 2.71
- 3: C1-O2-C3-C4 -67°; C6-C7-C8-C9 -46°; O2 on C3 axial; C8 on C7 axial; O12 on C7 equatorial; C19 on C20 equatorial; O12 on C13 equatorial; C16 on N15 equatorial; C20 on C19 equatorial | 5.77
- 4: C1-O2-C3-C4 -147°; C6-C7-C8-C9 -171°; O2 on C3 axial; C8 on C7 axial; O12 on C7 equatorial; C19 on C20 equatorial; O12 on C13 equatorial; C16 on N15 equatorial; C20 on C19 equatorial | 10.10
- 5: C1-O2-C3-C4 -69°; C6-C7-C8-C9 -176° | 12.64

### CO[C@@H]1CSC[C@@H]2[C@H]1C[C@@H]2F

- 1: C1-O2-C3-C4 -60° | 0.00
- 2: C1-O2-C3-C4 -173° | 1.34
- 3: C1-O2-C3-C4 -76° | 7.78
- 4: C1-O2-C3-C4 68° | 9.79
- 5: C1-O2-C3-C4 51° | 11.52

### CO[C@@H]1CSC[C@@H]2[C@H]1C[C@H]2F

- 1: C1-O2-C3-C4 -60° | 0.00
- 2: C1-O2-C3-C4 -72° | 4.17
- 3: C1-O2-C3-C4 -80° | 6.79
- 4: C1-O2-C3-C4 -175° | 7.54
- 5: C1-O2-C3-C4 -168° | 8.11

### CO[C@@H]1CSC[C@H]2[C@@H]1C[C@@H]2F

- 1: C1-O2-C3-C4 -60° | 0.00
- 2: C1-O2-C3-C4 -80° | 0.98
- 3: C1-O2-C3-C4 -168° | 3.36
- 4: C1-O2-C3-C4 -80° | 4.38
- 5: C1-O2-C3-C4 -76° | 4.51

### CO[C@@H]1CSC[C@@H]2C[C@@H](C(F)F)CN[C@H]21

- 1: C1-O2-C3-C4 -83°; C8-C9-C10-F11 61°; O2 on C3 equatorial; C8 on C7 equatorial; N14 on C15 equatorial; C6 on C7 equatorial; C10 on C9 axial; C3 on C15 equatorial | 0.00
- 2: C1-O2-C3-C4 -140°; C8-C9-C10-F11 -59°; O2 on C3 equatorial; C8 on C7 equatorial; N14 on C15 equatorial; C6 on C7 equatorial; C10 on C9 axial; C3 on C15 equatorial | 8.31
- 3: C1-O2-C3-C4 -78°; C8-C9-C10-F11 -173° | 14.81
- 4: C1-O2-C3-C4 -76°; C8-C9-C10-F11 -64° | 15.64
- 5: C1-O2-C3-C4 -78°; C8-C9-C10-F11 -63° | 16.37